Vibrations of N[C@@]1(CO)CCS[C@H]1/N=C/c1ccccc1NO, C12H17N3O2S (computed, isolated molecules, harmonic):

Harmonic vibrations (cm^-1): 21, 36, 53, 87, 95, 125, 145, 170, 198, 211, 228, 245, 265, 280, 323, 340, 349, 354, 374, 388, 426, 474, 477, 523, 537, 551, 586, 601, 667, 679, 705, 730, 754, 769, 795, 800, 846, 876, 888, 909, 925, 958, 960, 975, 997, 1003, 1008, 1039, 1064, 1068, 1078, 1094, 1111, 1129, 1149, 1177, 1192, 1213, 1238, 1241, 1263, 1282, 1302, 1322, 1331, 1348, 1356, 1377, 1397, 1399, 1418, 1447, 1465, 1486, 1497, 1511, 1517, 1536, 1623, 1657, 1671, 1675, 2983, 2991, 3021, 3058, 3062, 3085, 3117, 3127, 3173, 3190, 3212, 3231, 3473, 3487, 3570, 3745, 3818
Zero-point energy: 758 kJ/mol
Entropy at 298.15 K (vibrations below 60 cm^-1 counted as 60): 555.5 J/(mol K)
Rotational constants (GHz): 0.668, 0.195, 0.193